Conformers (calculated, isolated molecules, atoms numbered as in the SMILES, hydrogens last, ±0.4 kJ/mol):

**O=S(=O)(Cc1nnno1)Nc1ccsn1**

| conformer | shape | relative energy (kJ/mol) |
| --- | --- | --- |
| 1 | O1-S2-C4-C5 -173°; S2-C4-C5-N6 105°; O1-S2-N10-C11 177°; S2-N10-C11-C12 38° | 0.00 |
| 2 | O1-S2-C4-C5 179°; S2-C4-C5-N6 42°; O1-S2-N10-C11 45°; S2-N10-C11-C12 -56° | 0.86 |
| 3 | O1-S2-C4-C5 179°; S2-C4-C5-N6 65°; O1-S2-N10-C11 53°; S2-N10-C11-C12 -172° | 3.79 |
| 4 | O1-S2-C4-C5 177°; S2-C4-C5-N6 -116°; O1-S2-N10-C11 51°; S2-N10-C11-C12 -167° | 7.59 |
| 5 | O1-S2-C4-C5 80°; S2-C4-C5-N6 110°; O1-S2-N10-C11 174°; S2-N10-C11-C12 44° | 9.08 |

**COCCCOc1ccccc1**

| conformer | shape | relative energy (kJ/mol) |
| --- | --- | --- |
| 1 | C1-O2-C3-C4 -178°; O2-C3-C4-C5 66°; C3-C4-C5-O6 66°; C4-C5-O6-C7 180°; C5-O6-C7-C8 -179° | 0.00 |
| 2 | C1-O2-C3-C4 178°; O2-C3-C4-C5 62°; C3-C4-C5-O6 177°; C4-C5-O6-C7 179°; C5-O6-C7-C8 180° | 2.86 |
| 3 | C1-O2-C3-C4 -177°; O2-C3-C4-C5 -175°; C3-C4-C5-O6 -62°; C4-C5-O6-C7 179°; C5-O6-C7-C8 1° | 3.82 |
| 4 | C1-O2-C3-C4 180°; O2-C3-C4-C5 65°; C3-C4-C5-O6 -174°; C4-C5-O6-C7 78°; C5-O6-C7-C8 3° | 5.26 |
| 5 | C1-O2-C3-C4 74°; O2-C3-C4-C5 57°; C3-C4-C5-O6 177°; C4-C5-O6-C7 180°; C5-O6-C7-C8 179° | 7.65 |

**FC(F)(F)O[C@H]1C=C[C@@H](c2ccc(Cl)cc2)C=C1**

| conformer | shape | relative energy (kJ/mol) |
| --- | --- | --- |
| 1 | F1-C2-O5-C6 180°; C2-O5-C6-C7 119°; C8-C9-C10-C11 -117° | 0.00 |
| 2 | F1-C2-O5-C6 -61°; C2-O5-C6-C7 -65°; C8-C9-C10-C11 62° | 7.39 |

**FC(F)(F)O[C@H]1C=C[C@H](c2ccc(Cl)cc2)C=C1**

| conformer | shape | relative energy (kJ/mol) |
| --- | --- | --- |
| 1 | F1-C2-O5-C6 179°; C2-O5-C6-C7 119°; C8-C9-C10-C11 117° | 0.00 |
| 2 | F1-C2-O5-C6 -165°; C2-O5-C6-C7 -47°; C8-C9-C10-C11 -63° | 7.95 |

**NC[C@@H](O)CC(=O)CCCl**

| conformer | shape | relative energy (kJ/mol) |
| --- | --- | --- |
| 1 | H11-N1-C2-C3 66°; N1-C2-C3-O4 -67°; C2-C3-O4-H16 100°; C2-C3-C5-C6 -70°; C3-C5-C6-O7 -56°; hydrogen bond O4-H···O7 1.90 Å | 0.00 |
| 2 | H11-N1-C2-C3 -87°; N1-C2-C3-O4 -39°; C2-C3-O4-H16 25°; C2-C3-C5-C6 -61°; C3-C5-C6-O7 86°; hydrogen bond N1-H···O7 2.29 Å; hydrogen bond O4-H···N1 1.99 Å | 2.60 |
| 3 | H11-N1-C2-C3 64°; N1-C2-C3-O4 59°; C2-C3-O4-H16 -173°; C2-C3-C5-C6 179°; C3-C5-C6-O7 6°; hydrogen bond O4-H···O7 2.12 Å | 3.07 |
| 4 | H11-N1-C2-C3 80°; N1-C2-C3-O4 55°; C2-C3-O4-H16 -39°; C2-C3-C5-C6 73°; C3-C5-C6-O7 -1°; hydrogen bond O4-H···N1 2.17 Å | 3.32 |
| 5 | H11-N1-C2-C3 -89°; N1-C2-C3-O4 -55°; C2-C3-O4-H16 40°; C2-C3-C5-C6 67°; C3-C5-C6-O7 11°; hydrogen bond O4-H···N1 2.19 Å | 3.93 |

**C=C/C=C/[C@@H]1C[C@@H]1Br**

| conformer | shape | relative energy (kJ/mol) |
| --- | --- | --- |
| 1 | C1-C2-C3-C4 180°; C3-C4-C5-C6 -28° | 0.00 |
| 2 | C1-C2-C3-C4 -36°; C3-C4-C5-C6 -27° | 11.46 |